# Reaction thermochemistry (calculated, gas phase, 298.15 K, machine-learned potential, ±0.03 eV)

reaction	type	reaction enthalpy (eV)
COC1NCOCC1Cl + Cl → COC1CCOCN1 + ClCl	reverse of the chlorination of a saturated carbon	1.295